## Proton affinities, calculated (gas phase, 298.15 K, from a machine-learned potential, ±3 kJ/mol)

### NCc1ccc2ccc(C(=O)O)cc2n1

ion formed	atom	proton affinity (kJ/mol)
NCc1ccc2ccc(C(=O)O)cc2[nH+]1	N	982.9
[NH3+]Cc1ccc2ccc(C(=O)O)cc2n1	N	952.4
NCc1ccc2ccc(C(O)=[OH+])cc2n1	O	842.6

### NCc1ccc2ccc(C(N)=O)nc2c1

ion formed	atom	proton affinity (kJ/mol)
NCc1ccc2ccc(C(N)=O)[nH+]c2c1	N	959.8
NCc1ccc2ccc(C(N)=[OH+])nc2c1	O	920.5
NC(=O)c1ccc2ccc(C[NH3+])cc2n1	N	909.3

### NCc1ccc2ccc(C=O)cc2n1

ion formed	atom	proton affinity (kJ/mol)
NCc1ccc2ccc(C=O)cc2[nH+]1	N	975.6
[NH3+]Cc1ccc2ccc(C=O)cc2n1	N	945.8
NCc1ccc2ccc(C=[OH+])cc2n1	O	856.9